Computed bonds broken and formed (isolated molecules, 298.15 K, bond dissociation enthalpies in kJ/mol, from a machine-learned potential, ±1.9 kJ/mol)

O=[N+]([O-])C1=CC1 + ClCl → O=[N+]([O-])C1=CC1Cl + Cl: ΔH -124.9 kJ/mol
  broken: C-H in O=[N+]([O-])C1=CC1 381.0, Cl-Cl in ClCl 242.0
  formed: C-Cl in O=[N+]([O-])C1=CC1Cl 316.8, H-Cl in Cl 431.1

O=[N+]([O-])C1C=C1CCO + CCl → C + O=[N+]([O-])C1C=C1C(Cl)CO: ΔH -13.9 kJ/mol
  broken: H-C in O=[N+]([O-])C1C=C1CCO 380.2, C-Cl in CCl 349.7
  formed: H-C in C 438.0, C-Cl in O=[N+]([O-])C1C=C1C(Cl)CO 305.8

OC1=CC1CF + BrBr → OC1=CC1Br + FCBr: ΔH -21.1 kJ/mol
  broken: C-C in OC1=CC1CF 374.2, Br-Br in BrBr 192.5
  formed: C-Br in OC1=CC1Br 295.9, C-Br in FCBr 291.9

OC1C=C1 + Cl → ClC1C=C1 + O: ΔH -18.8 kJ/mol
  broken: C-O in OC1C=C1 416.1, Cl-H in Cl 431.1
  formed: C-Cl in ClC1C=C1 369.6, O-H in O 496.4

OCC1C=C1 + C → CC1C=C1 + CO: ΔH 24.3 kJ/mol
  broken: C-C in OCC1C=C1 365.4, C-H in C 438.0
  formed: C-C in CC1C=C1 377.5, C-H in CO 401.6